Computed bond lengths and angles (isolated molecules, atoms numbered as in the SMILES, hydrogens last)

NC(=O)/C=C/C(=O)OCc1ccc([N+](=O)[O-])cc1:

{"bond": "N1-C2", "length_angstrom": 1.358}
{"bond": "C2=O3", "length_angstrom": 1.215}
{"bond": "C2-C4", "length_angstrom": 1.491}
{"bond": "C4=C5", "length_angstrom": 1.332}
{"bond": "C5-C6", "length_angstrom": 1.479}
{"bond": "C6=O7", "length_angstrom": 1.207}
{"bond": "C6-O8", "length_angstrom": 1.344}
{"bond": "O8-C9", "length_angstrom": 1.442}
{"bond": "C9-C10", "length_angstrom": 1.502}
{"bond": "C10:C11", "length_angstrom": 1.395}
{"bond": "C11:C12", "length_angstrom": 1.387}
{"bond": "C12:C13", "length_angstrom": 1.386}
{"bond": "C13-N14", "length_angstrom": 1.470}
{"bond": "N14=O15", "length_angstrom": 1.222}
{"bond": "N14-O16", "length_angstrom": 1.222}
{"bond": "C13:C17", "length_angstrom": 1.385}
{"bond": "C17:C18", "length_angstrom": 1.388}
{"bond": "C18:C10", "length_angstrom": 1.394}

{"angle": "N1-C2-O3", "value_degrees": 122.9}
{"angle": "N1-C2-C4", "value_degrees": 114.3}
{"angle": "O3-C2-C4", "value_degrees": 122.8}
{"angle": "C2-C4-C5", "value_degrees": 120.3}
{"angle": "C4-C5-C6", "value_degrees": 120.1}
{"angle": "C5-C6-O7", "value_degrees": 125.4}
{"angle": "C5-C6-O8", "value_degrees": 110.6}
{"angle": "O7-C6-O8", "value_degrees": 124.0}
{"angle": "C6-O8-C9", "value_degrees": 115.3}
{"angle": "O8-C9-C10", "value_degrees": 111.1}
{"angle": "C9-C10-C11", "value_degrees": 119.7}
{"angle": "C9-C10-C18", "value_degrees": 120.7}
{"angle": "C11-C10-C18", "value_degrees": 119.6}
{"angle": "C10-C11-C12", "value_degrees": 120.7}

NC(=O)/C=C/C(=O)OCc1ccncc1:

{"bond": "N1-C2", "length_angstrom": 1.358}
{"bond": "C2=O3", "length_angstrom": 1.215}
{"bond": "C2-C4", "length_angstrom": 1.491}
{"bond": "C4=C5", "length_angstrom": 1.332}
{"bond": "C5-C6", "length_angstrom": 1.480}
{"bond": "C6=O7", "length_angstrom": 1.206}
{"bond": "C6-O8", "length_angstrom": 1.344}
{"bond": "O8-C9", "length_angstrom": 1.442}
{"bond": "C9-C10", "length_angstrom": 1.501}
{"bond": "C10:C11", "length_angstrom": 1.391}
{"bond": "C11:C12", "length_angstrom": 1.389}
{"bond": "C12:N13", "length_angstrom": 1.336}
{"bond": "N13:C14", "length_angstrom": 1.335}
{"bond": "C14:C15", "length_angstrom": 1.390}
{"bond": "C15:C10", "length_angstrom": 1.390}

{"angle": "N1-C2-O3", "value_degrees": 122.9}
{"angle": "N1-C2-C4", "value_degrees": 114.3}
{"angle": "O3-C2-C4", "value_degrees": 122.9}
{"angle": "C2-C4-C5", "value_degrees": 120.3}
{"angle": "C4-C5-C6", "value_degrees": 120.1}
{"angle": "C5-C6-O7", "value_degrees": 125.3}
{"angle": "C5-C6-O8", "value_degrees": 110.5}
{"angle": "O7-C6-O8", "value_degrees": 124.2}
{"angle": "C6-O8-C9", "value_degrees": 115.4}
{"angle": "O8-C9-C10", "value_degrees": 111.0}
{"angle": "C9-C10-C11", "value_degrees": 120.6}
{"angle": "C9-C10-C15", "value_degrees": 121.5}
{"angle": "C11-C10-C15", "value_degrees": 117.8}
{"angle": "C10-C11-C12", "value_degrees": 119.0}

NC(=O)COC(=O)/C=C/C(F)(F)F:

{"bond": "N1-C2", "length_angstrom": 1.350}
{"bond": "C2=O3", "length_angstrom": 1.214}
{"bond": "C2-C4", "length_angstrom": 1.514}
{"bond": "C4-O5", "length_angstrom": 1.435}
{"bond": "O5-C6", "length_angstrom": 1.346}
{"bond": "C6=O7", "length_angstrom": 1.202}
{"bond": "C6-C8", "length_angstrom": 1.483}
{"bond": "C8=C9", "length_angstrom": 1.329}
{"bond": "C9-C10", "length_angstrom": 1.493}
{"bond": "C10-F11", "length_angstrom": 1.337}
{"bond": "C10-F12", "length_angstrom": 1.334}
{"bond": "C10-F13", "length_angstrom": 1.337}

{"angle": "N1-C2-O3", "value_degrees": 124.3}
{"angle": "N1-C2-C4", "value_degrees": 116.6}
{"angle": "O3-C2-C4", "value_degrees": 119.1}
{"angle": "C2-C4-O5", "value_degrees": 110.5}
{"angle": "C4-O5-C6", "value_degrees": 114.5}
{"angle": "O5-C6-O7", "value_degrees": 123.9}
{"angle": "O5-C6-C8", "value_degrees": 110.6}
{"angle": "O7-C6-C8", "value_degrees": 125.4}
{"angle": "C6-C8-C9", "value_degrees": 119.4}
{"angle": "C8-C9-C10", "value_degrees": 122.7}
{"angle": "C9-C10-F11", "value_degrees": 110.7}
{"angle": "C9-C10-F12", "value_degrees": 112.7}
{"angle": "C9-C10-F13", "value_degrees": 110.7}
{"angle": "F11-C10-F12", "value_degrees": 107.6}

NC(=O)COC(=O)/C=C\[C@@H]1CO1:

{"bond": "N1-C2", "length_angstrom": 1.350}
{"bond": "C2=O3", "length_angstrom": 1.214}
{"bond": "C2-C4", "length_angstrom": 1.514}
{"bond": "C4-O5", "length_angstrom": 1.431}
{"bond": "O5-C6", "length_angstrom": 1.353}
{"bond": "C6=O7", "length_angstrom": 1.205}
{"bond": "C6-C8", "length_angstrom": 1.474}
{"bond": "C8=C9", "length_angstrom": 1.339}
{"bond": "C9-C10", "length_angstrom": 1.471}
{"bond": "C10-C11", "length_angstrom": 1.469}
{"bond": "C11-O12", "length_angstrom": 1.420}
{"bond": "O12-C10", "length_angstrom": 1.438}

{"angle": "N1-C2-O3", "value_degrees": 124.2}
{"angle": "N1-C2-C4", "value_degrees": 116.4}
{"angle": "O3-C2-C4", "value_degrees": 119.3}
{"angle": "C2-C4-O5", "value_degrees": 110.4}
{"angle": "C4-O5-C6", "value_degrees": 114.6}
{"angle": "O5-C6-O7", "value_degrees": 122.7}
{"angle": "O5-C6-C8", "value_degrees": 110.3}
{"angle": "O7-C6-C8", "value_degrees": 127.0}
{"angle": "C6-C8-C9", "value_degrees": 124.0}
{"angle": "C8-C9-C10", "value_degrees": 127.6}
{"angle": "C9-C10-C11", "value_degrees": 118.6}
{"angle": "C9-C10-O12", "value_degrees": 113.6}
{"angle": "C11-C10-O12", "value_degrees": 58.5}
{"angle": "C10-C11-O12", "value_degrees": 59.6}

NC(=O)COC(=O)/C=C/O:

{"bond": "N1-C2", "length_angstrom": 1.352}
{"bond": "C2=O3", "length_angstrom": 1.216}
{"bond": "C2-C4", "length_angstrom": 1.525}
{"bond": "C4-O5", "length_angstrom": 1.435}
{"bond": "O5-C6", "length_angstrom": 1.344}
{"bond": "C6=O7", "length_angstrom": 1.213}
{"bond": "C6-C8", "length_angstrom": 1.461}
{"bond": "C8=C9", "length_angstrom": 1.338}
{"bond": "C9-O10", "length_angstrom": 1.341}

{"angle": "N1-C2-O3", "value_degrees": 124.0}
{"angle": "N1-C2-C4", "value_degrees": 115.3}
{"angle": "O3-C2-C4", "value_degrees": 120.7}
{"angle": "C2-C4-O5", "value_degrees": 113.0}
{"angle": "C4-O5-C6", "value_degrees": 116.9}
{"angle": "O5-C6-O7", "value_degrees": 123.4}
{"angle": "O5-C6-C8", "value_degrees": 110.7}
{"angle": "O7-C6-C8", "value_degrees": 125.9}
{"angle": "C6-C8-C9", "value_degrees": 118.8}
{"angle": "C8-C9-O10", "value_degrees": 126.2}

NC(=O)COC(=O)/C=C\O:

{"bond": "N1-C2", "length_angstrom": 1.350}
{"bond": "C2=O3", "length_angstrom": 1.214}
{"bond": "C2-C4", "length_angstrom": 1.514}
{"bond": "C4-O5", "length_angstrom": 1.433}
{"bond": "O5-C6", "length_angstrom": 1.343}
{"bond": "C6=O7", "length_angstrom": 1.222}
{"bond": "C6-C8", "length_angstrom": 1.447}
{"bond": "C8=C9", "length_angstrom": 1.351}
{"bond": "C9-O10", "length_angstrom": 1.325}

{"angle": "N1-C2-O3", "value_degrees": 124.3}
{"angle": "N1-C2-C4", "value_degrees": 116.5}
{"angle": "O3-C2-C4", "value_degrees": 119.2}
{"angle": "C2-C4-O5", "value_degrees": 110.2}
{"angle": "C4-O5-C6", "value_degrees": 115.1}
{"angle": "O5-C6-O7", "value_degrees": 122.0}
{"angle": "O5-C6-C8", "value_degrees": 113.4}
{"angle": "O7-C6-C8", "value_degrees": 124.6}
{"angle": "C6-C8-C9", "value_degrees": 119.4}
{"angle": "C8-C9-O10", "value_degrees": 125.5}